**Bonds broken and formed (calculated, isolated molecules, 298.15 K, bond dissociation enthalpies in kJ/mol, from a machine-learned potential, ±2 kJ/mol)**

COC(=O)c1ncccc1[N+](=O)[O-] + methane, C -> Cc1ncccc1[N+](=O)[O-] + methyl formate, COC=O; broken C-C in COC(=O)c1ncccc1[N+](=O)[O-] 402.7, C-H in methane, C 438.0; formed C-C in Cc1ncccc1[N+](=O)[O-] 420.3, C-H in methyl formate, COC=O 415.9; ΔH 840.7 - 836.2 = 4.5 kJ/mol